## Conformers, computed (isolated molecules, atoms numbered as in the SMILES, hydrogens last, machine-learned potential, ±0.1 kcal/mol)

### CC(C)c1cc(S[C@@H]2CC[C@@H]3CCC[C@@H]3S2)c2nccnc2c1

conformer,shape,ΔE (kcal/mol)
1,C1-C2-C4-C5 61°; C5-C6-S7-C8 126°; C6-S7-C8-C9 -48°; S7 on C8 axial; C12 on C11 equatorial; C14 on C15 axial,0.00
2,C1-C2-C4-C5 -68°; C5-C6-S7-C8 82°; C6-S7-C8-C9 49°; S7 on C8 equatorial; C12 on C11 axial; C14 on C15 equatorial,0.74
3,C1-C2-C4-C5 -143°; C5-C6-S7-C8 67°; C6-S7-C8-C9 -175°; S7 on C8 axial; C12 on C11 equatorial; C14 on C15 axial,2.32
4,C1-C2-C4-C5 -123°; C5-C6-S7-C8 -50°; C6-S7-C8-C9 -56°; S7 on C8 axial; C12 on C11 equatorial; C14 on C15 axial,2.44
5,C1-C2-C4-C5 -62°; C5-C6-S7-C8 -122°; C6-S7-C8-C9 -175°,2.55

### CC(C)c1cc(S[C@@H]2CC[C@H]3CCC[C@H]3S2)c2nccnc2c1

conformer,shape,ΔE (kcal/mol)
1,C1-C2-C4-C5 61°; C5-C6-S7-C8 127°; C6-S7-C8-C9 -45°; S7 on C8 axial; C12 on C11 axial; C14 on C15 equatorial,0.00
2,C1-C2-C4-C5 164°; C5-C6-S7-C8 -123°; C6-S7-C8-C9 177°; S7 on C8 axial; C12 on C11 axial; C14 on C15 equatorial,0.38
3,C1-C2-C4-C5 112°; C5-C6-S7-C8 128°; C6-S7-C8-C9 -44°; S7 on C8 axial; C12 on C11 axial; C14 on C15 equatorial,0.59
4,C1-C2-C4-C5 -63°; C5-C6-S7-C8 -8°; C6-S7-C8-C9 -71°; S7 on C8 axial; C12 on C11 axial; C14 on C15 equatorial,1.36

### N#CCN(C=O)Cc1ccco1

conformer,shape,ΔE (kcal/mol)
1,C2-C3-N4-C5 128°; C3-N4-C5-O6 -3°; C3-N4-C7-C8 -59°; N4-C7-C8-C9 110°,0.00
2,C2-C3-N4-C5 116°; C3-N4-C5-O6 -178°; C3-N4-C7-C8 -51°; N4-C7-C8-C9 112°,1.32
3,C2-C3-N4-C5 -116°; C3-N4-C5-O6 0°; C3-N4-C7-C8 72°; N4-C7-C8-C9 22°,1.36
4,C2-C3-N4-C5 -119°; C3-N4-C5-O6 -175°; C3-N4-C7-C8 77°; N4-C7-C8-C9 100°,1.55